## Computed bond strengths (gas phase, 298.15 K, from a machine-learned potential, ±0.02 eV)

### CC(=O)Nc1ccoc1

{"bond": "C-H", "radicals_formed": "CC(=O)Nc1[c]occ1 + [H] (hydrogen atom)", "bond_dissociation_enthalpy_ev": 5.276}
{"bond": "C-H", "radicals_formed": "CC(=O)Nc1[c]coc1 + [H] (hydrogen atom)", "bond_dissociation_enthalpy_ev": 5.209}
{"bond": "C-H", "radicals_formed": "CC(=O)Nc1c[c]oc1 + [H] (hydrogen atom)", "bond_dissociation_enthalpy_ev": 5.192}
{"bond": "C-N", "radicals_formed": "CC([NH])=O + [c]1ccoc1", "bond_dissociation_enthalpy_ev": 5.008}
{"bond": "C-H", "radicals_formed": "[CH2]C(=O)Nc1ccoc1 + [H] (hydrogen atom)", "bond_dissociation_enthalpy_ev": 4.241}
{"bond": "N-H", "radicals_formed": "CC(=O)[N]c1ccoc1 + [H] (hydrogen atom)", "bond_dissociation_enthalpy_ev": 4.075}
{"bond": "C-C", "radicals_formed": "[CH3] (methyl radical) + O=[C]Nc1ccoc1", "bond_dissociation_enthalpy_ev": 3.873}
{"bond": "C-N", "radicals_formed": "C[C]=O (acetyl radical) + [NH]c1ccoc1", "bond_dissociation_enthalpy_ev": 3.570}

### COC(=O)CC(=O)Nc1cccc(OC(C)=O)c1

{"bond": "C-H", "radicals_formed": "COC(=O)CC(=O)Nc1cc[c]c(OC(C)=O)c1 + [H] (hydrogen atom)", "bond_dissociation_enthalpy_ev": 4.955}
{"bond": "C-H", "radicals_formed": "COC(=O)CC(=O)Nc1[c]c(OC(C)=O)ccc1 + [H] (hydrogen atom)", "bond_dissociation_enthalpy_ev": 4.954}
{"bond": "C-H", "radicals_formed": "COC(=O)CC(=O)Nc1[c]ccc(OC(C)=O)c1 + [H] (hydrogen atom)", "bond_dissociation_enthalpy_ev": 4.950}
{"bond": "C-N", "radicals_formed": "COC(=O)CC([NH])=O + CC(=O)Oc1c[c]ccc1", "bond_dissociation_enthalpy_ev": 4.916}
{"bond": "C-H", "radicals_formed": "COC(=O)CC(=O)Nc1c[c]cc(OC(C)=O)c1 + [H] (hydrogen atom)", "bond_dissociation_enthalpy_ev": 4.906}
{"bond": "C-O", "radicals_formed": "C[O] (methoxy radical) + CC(=O)Oc1cccc(NC(=O)C[C]=O)c1", "bond_dissociation_enthalpy_ev": 4.429}
{"bond": "N-H", "radicals_formed": "COC(=O)CC(=O)[N]c1cccc(OC(C)=O)c1 + [H] (hydrogen atom)", "bond_dissociation_enthalpy_ev": 4.346}
{"bond": "C-H", "radicals_formed": "[CH2]OC(=O)CC(=O)Nc1cccc(OC(C)=O)c1 + [H] (hydrogen atom)", "bond_dissociation_enthalpy_ev": 4.344}
{"bond": "C-O", "radicals_formed": "COC(=O)CC(=O)Nc1c[c]ccc1 + CC([O])=O", "bond_dissociation_enthalpy_ev": 4.332}
{"bond": "C-H", "radicals_formed": "[CH2]C(=O)Oc1cccc(NC(=O)CC(=O)OC)c1 + [H] (hydrogen atom)", "bond_dissociation_enthalpy_ev": 4.279}
{"bond": "C-C", "radicals_formed": "COC(=O)CC(=O)Nc1cccc(O[C]=O)c1 + [CH3] (methyl radical)", "bond_dissociation_enthalpy_ev": 4.024}
{"bond": "C-H", "radicals_formed": "COC(=O)[CH]C(=O)Nc1cccc(OC(C)=O)c1 + [H] (hydrogen atom)", "bond_dissociation_enthalpy_ev": 3.998}
{"bond": "C-C", "radicals_formed": "CO[C]=O + [CH2]C(=O)Nc1cccc(OC(C)=O)c1", "bond_dissociation_enthalpy_ev": 3.939}
{"bond": "C-O", "radicals_formed": "[CH3] (methyl radical) + CC(=O)Oc1cccc(NC(=O)CC([O])=O)c1", "bond_dissociation_enthalpy_ev": 3.934}
{"bond": "C-N", "radicals_formed": "COC(=O)C[C]=O + CC(=O)Oc1cccc([NH])c1", "bond_dissociation_enthalpy_ev": 3.793}
{"bond": "C-C", "radicals_formed": "[CH2]C(=O)OC + CC(=O)Oc1cccc(N[C]=O)c1", "bond_dissociation_enthalpy_ev": 3.685}
{"bond": "C-O", "radicals_formed": "COC(=O)CC(=O)Nc1cccc([O])c1 + C[C]=O (acetyl radical)", "bond_dissociation_enthalpy_ev": 3.303}